Calculated conformers of O=C[C@@H]([SiH3])/C=C\[N+](=O)[O-] (isolated molecules, atoms numbered as in the SMILES, hydrogens last, ±0.4 kJ/mol)

conformer  shape                                                   relative energy (kJ/mol)
1          O1-C2-C3-Si4 -101°; C2-C3-C5-C6 156°; C5-C6-N7-O8 3°    0.00
2          O1-C2-C3-Si4 -118°; C2-C3-C5-C6 -58°; C5-C6-N7-O8 -19°  12.39
3          O1-C2-C3-Si4 35°; C2-C3-C5-C6 -46°; C5-C6-N7-O8 -5°     16.83